Reaction enthalpies from bond strengths, computed (isolated molecules, 298.15 K, bond dissociation enthalpies in kJ/mol, ±2 kJ/mol)

C=CC(CO)S(C)=O + Cl (hydrogen chloride) → OCCl + C=CCS(C)=O; broken C-C in C=CC(CO)S(C)=O 315, Cl-H in Cl (hydrogen chloride) 431; formed C-Cl in OCCl 348, C-H in C=CCS(C)=O 359; ΔH 746 - 707 = 39 kJ/mol

O=CCCCCC=O + S (hydrogen sulfide) → O=CCCCCS + C=O (formaldehyde); broken C-C in O=CCCCCC=O 351, S-H in S (hydrogen sulfide) 380; formed C-S in O=CCCCCS 313, C-H in C=O (formaldehyde) 368; ΔH 731 - 681 = 50 kJ/mol

O=[N+]([O-])CN=CCF + S (hydrogen sulfide) → FCS + C=NC[N+](=O)[O-]; broken C-C in O=[N+]([O-])CN=CCF 382, S-H in S (hydrogen sulfide) 380; formed C-S in FCS 317, C-H in C=NC[N+](=O)[O-] 412; ΔH 762 - 729 = 33 kJ/mol

C=CCC(=O)CC(C)=O + BrBr (bromine) → C=CCBr + CC(=O)CC(=O)Br; broken C-C in C=CCC(=O)CC(C)=O 292, Br-Br in BrBr (bromine) 192; formed C-Br in C=CCBr 235, C-Br in CC(=O)CC(=O)Br 285; ΔH 484 - 520 = -36 kJ/mol